Fish cut from diamond, C32H38, heated, 1.5 ps at each temperature, calculated

| temperature (K) | bonds left from before heating | pieces | outcome |
| --- | --- | --- | --- |
| 300 | 100% | 1 | holds its shape |
| 700 | 100% | 1 | holds its shape |
| 1100 | 100% | 1 | holds its shape |
| 1600 | 100% | 1 | holds its shape |
| 2200 | 100% | 1 | holds its shape |

---

Stick-man cut from silver chloride, Ag15Cl15

Root-mean-square spreads of the atoms along three axes (Å): as cut 6.8 × 2.8 × 1.1, relaxed 4.6 × 2.1 × 1.4

Energy released: 19.6 eV, ±2%

As cut (Å):
Cl (-5.41, -0.02, 8.10); Ag (-2.69, -2.71, -5.40); Ag (-2.71, 0.00, -8.10); Cl (-2.73, 0.03, -5.37); Ag (-2.72, -0.01, -2.68); Ag (-2.64, 0.00, 8.08); Cl (-0.01, -2.69, -0.00); Cl (0.05, -2.68, 10.80); Ag (-0.03, -2.67, 13.51); Cl (0.02, -0.01, -2.71); Ag (-0.03, 0.00, -0.07); Cl (0.02, 0.01, 2.74); Ag (-0.00, -0.02, 5.39); Cl (0.02, 0.01, 8.12); Ag (-0.04, 0.01, 10.83); Cl (-0.00, -0.04, 13.50); Cl (2.68, -2.69, -2.70); Ag (2.69, -2.67, 10.80); Cl (2.66, 0.02, -5.43); Ag (2.71, 0.01, -2.69); Cl (2.70, -0.03, -0.04); Ag (2.74, 0.01, 2.72); Cl (2.70, 0.03, 5.40); Ag (2.70, 0.01, 8.10); Cl (2.65, 0.01, 10.82); Ag (2.67, 0.02, 13.50); Ag (5.40, 0.00, -5.41); Cl (5.38, -0.04, 8.11); Ag (5.41, -0.01, 10.80); Cl (8.10, 0.02, 10.81)

Relaxed (Å):
Cl -2.04 -4.51 8.80
Ag -1.68 -1.02 -0.11
Ag 0.17 -0.47 -2.54
Cl -3.09 -0.16 -1.85
Ag -1.73 1.70 -1.22
Ag -1.59 -2.88 7.13
Cl -0.45 -1.08 1.99
Cl 1.39 -3.38 7.54
Ag -0.63 -2.88 9.82
Cl -0.46 3.33 0.04
Ag -0.31 1.43 1.61
Cl 0.92 1.99 3.82
Ag 0.75 -0.66 4.55
Cl -1.15 -0.76 6.09
Ag 0.96 -0.76 7.67
Cl 0.30 -0.74 10.38
Cl 0.39 -2.52 -1.37
Ag 3.56 -2.72 7.00
Cl 0.26 1.74 -3.38
Ag 1.52 -0.90 0.20
Cl 3.34 0.81 -0.05
Ag 2.56 1.14 2.25
Cl 3.05 -1.13 3.60
Ag 3.33 -0.07 5.75
Cl 2.92 0.85 7.92
Ag 2.67 -0.76 10.59
Ag 1.40 1.89 -1.15
Cl 5.66 -1.72 6.53
Ag 5.26 -1.06 8.79
Cl 4.98 -0.78 11.12